## Bond dissociation enthalpies (computed, isolated molecules, 298.15 K, from a machine-learned potential, ±0.019 eV)

### SCc1cnsc1

bond: radicals formed | bond dissociation enthalpy (eV)
C-H: SCc1[c]snc1 + [H] (hydrogen atom) | 5.090
C-H: SCc1[c]nsc1 + [H] (hydrogen atom) | 4.795
C-C: [CH2]S + [c]1cnsc1 | 4.298
S-H: [S]Cc1cnsc1 + [H] (hydrogen atom) | 3.799
C-H: S[CH]c1cnsc1 + [H] (hydrogen atom) | 3.645
C-S: [SH] (sulfanyl radical) + [CH2]c1cnsc1 | 2.711

### O=C(O)NB(O)O

B-O: O=C(O)N[B]O + [OH] (hydroxyl radical) | 6.557
B-N: [NH]C(=O)O + O[B]O | 6.104
O-H: [O]B(O)NC(=O)O + [H] (hydrogen atom) | 5.259
N-H: O=C(O)[N]B(O)O + [H] (hydrogen atom) | 5.229
C-N: O=[C]O + [NH]B(O)O | 5.116
O-H: [O]C(=O)NB(O)O + [H] (hydrogen atom) | 4.885
C-O: O=[C]NB(O)O + [OH] (hydroxyl radical) | 4.856

### FC(F)C1CN1C(F)F

C-F: F[CH]N1CC1C(F)F + [F] (fluorine atom) | 5.257
C-F: [F] (fluorine atom) + F[CH]C1CN1C(F)F | 5.186
C-H: FC(F)C1[CH]N1C(F)F + [H] (hydrogen atom) | 4.715
C-H: FC(F)[C]1CN1C(F)F + [H] (hydrogen atom) | 4.696
C-H: F[C](F)N1CC1C(F)F + [H] (hydrogen atom) | 4.477
C-H: F[C](F)C1CN1C(F)F + [H] (hydrogen atom) | 4.426
C-C: F[CH]F + FC(F)N1[CH]C1 | 4.392
C-N: FC(F)C1C[N]1 + F[CH]F | 3.964